Calculated bonds broken and formed (isolated molecules, 298.15 K, bond dissociation enthalpies in kcal/mol, from a machine-learned potential, ±0.5 kcal/mol)

O=CCNCc1ccccc1 + BrBr → Brc1ccccc1 + O=CCNCBr: ΔH -9.4 kcal/mol
  broken: C-C in O=CCNCc1ccccc1 95.1, Br-Br in BrBr 46.0
  formed: C-Br in Brc1ccccc1 82.1, C-Br in O=CCNCBr 68.4

NNC1CCNCO1 + N → NC1CCNCO1 + NN: ΔH 6.2 kcal/mol
  broken: C-N in NNC1CCNCO1 71.4, N-H in N 107.2
  formed: C-N in NC1CCNCO1 90.2, N-H in NN 82.2

NCCC=NCO + OO → OCC=NCO + NCO: ΔH -54.7 kcal/mol
  broken: C-C in NCCC=NCO 72.6, O-O in OO 50.1
  formed: C-O in OCC=NCO 85.0, C-O in NCO 92.4